**Computed electron affinities of radicals (gas phase, 298.15 K, machine-learned potential, ±0.5 kcal/mol)**

radical	anion	electron affinity (kcal/mol)
COc1[nH]cnc1C[NH]	COc1[nH]cnc1C[NH-]	20.6
COc1[nH]c([NH])cc1C(F)F	COc1[nH]c([NH-])cc1C(F)F	28.9
COC1=C(C(F)F)C=C(N)[N]1	COc1[n-]c(N)cc1C(F)F	41.0
COC1=C(CN)N=C[N]1	COc1[n-]cnc1CN	50.8
COC1=C2CCC2=N[N]1	COc1[n-]nc2c1CC2	56.6
COC1=C(SC)C=N[N]1	COc1[n-]ncc1SC	60.9
[CH2]S(=O)(=O)c1cc(OC(F)(F)F)cc(B(O)O)c1OC	[CH2-]S(=O)(=O)c1cc(OC(F)(F)F)cc(B(O)O)c1OC	65.3
COC1=C(C(=O)OC(C)(C)C)C(C#Cc2ccccc2)=N[N]1	COc1[n-]nc(C#Cc2ccccc2)c1C(=O)OC(C)(C)C	74.9
COc1c(B([O])O)cc(OC(F)(F)F)cc1S(C)(=O)=O	COc1c(B([O-])O)cc(OC(F)(F)F)cc1S(C)(=O)=O	90.9